Computed electron affinities of radicals (gas phase, 298.15 K, ±0.6 kcal/mol)

radical: anion; electron affinity (kcal/mol)
CCOC1CCN([Si](C)(C)C)[C]1S(=O)(=O)c1ccnnc1P(C)C: CCOC1CCN([Si](C)(C)C)[C-]1S(=O)(=O)c1ccnnc1P(C)C; 51.1
CCOC1CC[N]C1: CCOC1CC[N-]C1; 18.2